## Conformers, calculated (isolated molecules, atoms numbered as in the SMILES, hydrogens last, machine-learned potential, ±0.4 kJ/mol)

### CCOc1ccc(/C=N\O)nc1

| conformer | shape | ΔE (kJ/mol) |
| --- | --- | --- |
| 1 | C1-C2-O3-C4 180°; C2-O3-C4-C5 180°; C6-C7-C8-N9 180°; C8-N9-O10-H21 0°; hydrogen bond O10-H···N11 1.75 Å | 0.00 |
| 2 | C1-C2-O3-C4 180°; C2-O3-C4-C5 0°; C6-C7-C8-N9 -179°; C8-N9-O10-H21 0°; hydrogen bond O10-H···N11 1.76 Å | 0.72 |
| 3 | C1-C2-O3-C4 -180°; C2-O3-C4-C5 0°; C6-C7-C8-N9 -1°; C8-N9-O10-H21 -180° | 3.34 |
| 4 | C1-C2-O3-C4 -179°; C2-O3-C4-C5 179°; C6-C7-C8-N9 1°; C8-N9-O10-H21 180° | 4.03 |
| 5 | C1-C2-O3-C4 -80°; C2-O3-C4-C5 -180°; C6-C7-C8-N9 -180°; C8-N9-O10-H21 0°; hydrogen bond O10-H···N11 1.75 Å | 4.80 |

### CCOc1ccc(/C=N/O/C=N\O)nc1

| conformer | shape | ΔE (kJ/mol) |
| --- | --- | --- |
| 1 | C1-C2-O3-C4 179°; C2-O3-C4-C5 -179°; C6-C7-C8-N9 0°; C8-N9-O10-C11 179°; N9-O10-C11-N12 -180° | 0.00 |
| 2 | C1-C2-O3-C4 180°; C2-O3-C4-C5 0°; C6-C7-C8-N9 -2°; C8-N9-O10-C11 179°; N9-O10-C11-N12 179° | 0.59 |
| 3 | C1-C2-O3-C4 -79°; C2-O3-C4-C5 179°; C6-C7-C8-N9 1°; C8-N9-O10-C11 -179°; N9-O10-C11-N12 179° | 4.72 |

### CCOc1ccc(/C=N\O/C=N/O)nc1

| conformer | shape | ΔE (kJ/mol) |
| --- | --- | --- |
| 1 | C1-C2-O3-C4 -180°; C2-O3-C4-C5 1°; C6-C7-C8-N9 1°; C8-N9-O10-C11 -179°; N9-O10-C11-N12 -178° | 0.00 |
| 2 | C1-C2-O3-C4 179°; C2-O3-C4-C5 -180°; C6-C7-C8-N9 0°; C8-N9-O10-C11 180°; N9-O10-C11-N12 -179° | 1.15 |
| 3 | C1-C2-O3-C4 -78°; C2-O3-C4-C5 -4°; C6-C7-C8-N9 0°; C8-N9-O10-C11 180°; N9-O10-C11-N12 179° | 4.56 |
| 4 | C1-C2-O3-C4 -77°; C2-O3-C4-C5 176°; C6-C7-C8-N9 -2°; C8-N9-O10-C11 -180°; N9-O10-C11-N12 179° | 5.76 |
| 5 | C1-C2-O3-C4 -179°; C2-O3-C4-C5 0°; C6-C7-C8-N9 1°; C8-N9-O10-C11 -172°; N9-O10-C11-N12 10° | 13.00 |

### CCOc1ccc(C=O)c(/N=N/[C@H]2C[C@H]3CCC[C@H]3CN2)c1

| conformer | shape | ΔE (kJ/mol) |
| --- | --- | --- |
| 1 | C1-C2-O3-C4 179°; C2-O3-C4-C5 -179°; C6-C7-C8-O9 -1°; C7-C10-N11-N12 -173°; N11-N12-C13-C14 110° | 0.00 |
| 2 | C1-C2-O3-C4 -179°; C2-O3-C4-C5 0°; C6-C7-C8-O9 -2°; C7-C10-N11-N12 -156°; N11-N12-C13-C14 -122° | 3.46 |
| 3 | C1-C2-O3-C4 -180°; C2-O3-C4-C5 -180°; C6-C7-C8-O9 1°; C7-C10-N11-N12 169°; N11-N12-C13-C14 109° | 4.18 |
| 4 | C1-C2-O3-C4 180°; C2-O3-C4-C5 -179°; C6-C7-C8-O9 -18°; C7-C10-N11-N12 -40°; N11-N12-C13-C14 -102°; N12 on C13 equatorial; C16 on C15 equatorial; C18 on C19 axial | 5.19 |
| 5 | C1-C2-O3-C4 179°; C2-O3-C4-C5 1°; C6-C7-C8-O9 -20°; C7-C10-N11-N12 -34°; N11-N12-C13-C14 152°; N12 on C13 equatorial; C16 on C15 equatorial; C18 on C19 axial | 7.12 |